**Bond lengths and angles (computed, gas phase, atoms numbered as in the SMILES, hydrogens last)**

C=C[C@H]1CC[C@@H](C(F)F)C[C@H]1NC(C)=O

bond: length (Å)
- C1=C2: 1.334
- C2-C3: 1.501
- C3-C4: 1.535
- C4-C5: 1.526
- C5-C6: 1.526
- C6-C7: 1.507
- C7-F8: 1.364
- C7-F9: 1.361
- C6-C10: 1.526
- C10-C11: 1.527
- C11-N12: 1.448
- N12-C13: 1.357
- C13-C14: 1.509
- C13=O15: 1.221
- C11-C3: 1.536

angle: value (degrees)
- C1-C2-C3: 123.7
- C2-C3-C4: 112.1
- C2-C3-C11: 112.1
- C4-C3-C11: 109.0
- C3-C4-C5: 112.9
- C4-C5-C6: 110.5
- C5-C6-C7: 112.1
- C5-C6-C10: 111.0
- C7-C6-C10: 110.2
- C6-C7-F8: 110.7
- C6-C7-F9: 110.6
- F8-C7-F9: 106.6
- C6-C10-C11: 110.5
- C10-C11-N12: 111.8

C=C[C@H]1CC[C@@H](C(F)F)C[C@@H]1NC(C)=O

bond: length (Å)
- C1=C2: 1.333
- C2-C3: 1.501
- C3-C4: 1.532
- C4-C5: 1.526
- C5-C6: 1.527
- C6-C7: 1.506
- C7-F8: 1.362
- C7-F9: 1.360
- C6-C10: 1.530
- C10-C11: 1.524
- C11-N12: 1.455
- N12-C13: 1.359
- C13-C14: 1.509
- C13=O15: 1.219
- C11-C3: 1.542

angle: value (degrees)
- C1-C2-C3: 123.3
- C2-C3-C4: 112.5
- C2-C3-C11: 110.6
- C4-C3-C11: 110.3
- C3-C4-C5: 112.8
- C4-C5-C6: 110.8
- C5-C6-C7: 110.9
- C5-C6-C10: 110.7
- C7-C6-C10: 110.0
- C6-C7-F8: 110.5
- C6-C7-F9: 110.5
- F8-C7-F9: 106.6
- C6-C10-C11: 112.3
- C10-C11-N12: 109.4

C[Si](C)(C)[C@H]1NC(=O)[C@H]1c1ccc(F)cc1

bond: length (Å)
- C1-Si2: 1.867
- Si2-C3: 1.863
- Si2-C4: 1.871
- Si2-C5: 1.897
- C5-N6: 1.480
- N6-C7: 1.361
- C7=O8: 1.205
- C7-C9: 1.541
- C9-C10: 1.499
- C10:C11: 1.396
- C11:C12: 1.389
- C12:C13: 1.384
- C13-F14: 1.343
- C13:C15: 1.381
- C15:C16: 1.392
- C9-C5: 1.573
- C16:C10: 1.394

angle: value (degrees)
- C1-Si2-C3: 111.3
- C1-Si2-C4: 109.5
- C1-Si2-C5: 109.4
- C3-Si2-C4: 109.3
- C3-Si2-C5: 112.6
- C4-Si2-C5: 104.5
- Si2-C5-N6: 114.0
- Si2-C5-C9: 123.4
- N6-C5-C9: 86.2
- C5-N6-C7: 96.3
- N6-C7-O8: 132.8
- N6-C7-C9: 91.8
- O8-C7-C9: 135.4
- C7-C9-C10: 117.8